## Computed isomers of C12H23NO (isolated molecules, 298.15 K, machine-learned potential, ±0.6 kcal/mol)

isomer: enthalpy above the lowest of these (kcal/mol)
OCC[C@@H]1CNCC[C@@H]2CCCC[C@H]21: 0.0
CC[C@@H]1COC[C@H]1NCC1CCCC1: 12.2
C[C@@H]1CC[C@H]2CC[C@@H]2CO[C@H]1N(C)C: 29.8
CC(C)(C)[C@@H]1C[C@H]2CCCC[C@]21NO: 39.6